Enthalpies of homolysis (computed, gas phase, 298.15 K, some bonds left out, from a machine-learned potential, ±1.9 kJ/mol)

NC(N)C(=O)OCBr

bond: radicals formed | enthalpy of homolysis (kJ/mol)
C-N: [NH2] + N[CH]C(=O)OCBr | 283
C-Br: [CH2]OC(=O)C(N)N + [Br] | 283
C-H: N[C](N)C(=O)OCBr + [H] | 310
C-C: N[CH]N + O=[C]OCBr | 359
C-O: NC(N)[C]=O + [O]CBr | 398
C-H: NC(N)C(=O)O[CH]Br + [H] | 416
N-H: [NH]C(N)C(=O)OCBr + [H] | 429

CCNC(=O)NCSC

C-S: [CH2]NC(=O)NCC + C[S] | 285
C-S: CCNC(=O)NC[S] + [CH3] | 313
C-N: CCNC([NH])=O + [CH2]SC | 351
C-C: [CH3] + [CH2]NC(=O)NCSC | 352
C-N: [CH2]C + CSCNC([NH])=O | 380
C-H: CCNC(=O)N[CH]SC + [H] | 386
C-H: C[CH]NC(=O)NCSC + [H] | 392
C-N: CC[NH] + CSCN[C]=O | 395
C-N: CCN[C]=O + CSC[NH] | 395
C-H: [CH2]SCNC(=O)NCC + [H] | 401
N-H: CCNC(=O)[N]CSC + [H] | 424
C-H: [CH2]CNC(=O)NCSC + [H] | 428
N-H: CC[N]C(=O)NCSC + [H] | 429

COC(=N)CC=O

C-C: [CH2]C(=N)OC + [CH]=O | 318
C-O: [CH3] + N=C([O])CC=O | 330
C-C: CO[C]=N + [CH2]C=O | 360
C-H: COC(=N)[CH]C=O + [H] | 369
C-H: COC(=N)C[C]=O + [H] | 375
C-O: C[O] + N=[C]CC=O | 410
C-H: [CH2]OC(=N)CC=O + [H] | 415
N-H: COC(=[N])CC=O + [H] | 416